## Computed bonds broken and formed (gas phase, 298.15 K, bond dissociation enthalpies in kJ/mol, ±2 kJ/mol)

C#CC1CCN(C)C(=O)C1 + hydrogen fluoride, F → fluoromethane, CF + C#CC1CCNC(=O)C1; broken C-N in C#CC1CCN(C)C(=O)C1 387, F-H in hydrogen fluoride, F 570; formed C-F in fluoromethane, CF 461, N-H in C#CC1CCNC(=O)C1 452; ΔH 957 - 913 = 44 kJ/mol